Conformers of O=C(Nc1cccc2nnsc12)c1ccccc1Cl (calculated, isolated molecules, atoms numbered as in the SMILES, hydrogens last, ±0.4 kJ/mol):

| conformer | shape | relative energy (kJ/mol) |
| --- | --- | --- |
| 1 | O1-C2-N3-C4 3°; C2-N3-C4-C5 -8°; O1-C2-C13-C14 27° | 0.00 |
| 2 | O1-C2-N3-C4 2°; C2-N3-C4-C5 -149°; O1-C2-C13-C14 26° | 4.64 |
| 3 | O1-C2-N3-C4 -1°; C2-N3-C4-C5 146°; O1-C2-C13-C14 -106° | 12.49 |